Bond dissociation enthalpies, calculated (isolated molecules, 298.15 K, ±1.8 kJ/mol)

CS(=O)(=O)OCF

bond  radicals formed                          bond dissociation enthalpy (kJ/mol)
C-S   methyl radical ([CH3]) + O=[S](=O)OCF    335.9
O-S   C[S](=O)=O + [O]CF                       321.8
C-O   CS([O])(=O)=O + [CH2]F                   391.3
C-F   [CH2]OS(C)(=O)=O + fluorine atom ([F])   489.4
C-H   [CH2]S(=O)(=O)OCF + hydrogen atom ([H])  440.2
C-H   CS(=O)(=O)O[CH]F + hydrogen atom ([H])   430.3

CS(=O)(=O)OCOC(F)(F)F

bond  radicals formed                                  bond dissociation enthalpy (kJ/mol)
C-S   methyl radical ([CH3]) + O=[S](=O)OCOC(F)(F)F    336.5
O-S   C[S](=O)=O + [O]COC(F)(F)F                       329.3
C-O   CS([O])(=O)=O + [CH2]OC(F)(F)F                   376.0
C-O   [CH2]OS(C)(=O)=O + [O]C(F)(F)F                   420.5
C-O   CS(=O)(=O)OC[O] + F[C](F)F                       428.2
C-F   CS(=O)(=O)OCO[C](F)F + fluorine atom ([F])       534.8
C-H   [CH2]S(=O)(=O)OCOC(F)(F)F + hydrogen atom ([H])  440.2
C-H   CS(=O)(=O)O[CH]OC(F)(F)F + hydrogen atom ([H])   429.9

CS(=O)(=O)OCS

bond  radicals formed                             bond dissociation enthalpy (kJ/mol)
C-S   methyl radical ([CH3]) + O=[S](=O)OCS       323.6
O-S   C[S](=O)=O + [O]CS                          327.5
C-O   CS([O])(=O)=O + [CH2]S                      332.2
C-S   [CH2]OS(C)(=O)=O + sulfanyl radical ([SH])  305.9
C-H   [CH2]S(=O)(=O)OCS + hydrogen atom ([H])     440.7
C-H   CS(=O)(=O)O[CH]S + hydrogen atom ([H])      402.3
S-H   CS(=O)(=O)OC[S] + hydrogen atom ([H])       364.4

CS(=O)(=O)OC[SiH3]

bond  radicals formed                               bond dissociation enthalpy (kJ/mol)
C-S   methyl radical ([CH3]) + O=[S](=O)OC[SiH3]    328.2
O-S   C[S](=O)=O + [O]C[SiH3]                       310.1
C-O   CS([O])(=O)=O + [CH2][SiH3]                   339.5
C-Si  [CH2]OS(C)(=O)=O + [SiH3]                     345.8
C-H   [CH2]S(=O)(=O)OC[SiH3] + hydrogen atom ([H])  440.6
C-H   CS(=O)(=O)O[CH][SiH3] + hydrogen atom ([H])   399.2
Si-H  CS(=O)(=O)OC[SiH2] + hydrogen atom ([H])      388.1